Effects of one substituent (calculated, isolated molecules, 298.15 K, machine-learned potential, ±2 kJ/mol)

Bond dissociation enthalpy

substituent	molecule	product	bond dissociation enthalpy (kJ/mol)
ethyl	CCc1ccc2cccc(C(C)=O)c2c1	CCc1ccc2cc[c]c(C(C)=O)c2c1 + [H]	463
H	CC(=O)c1cccc2ccccc12	CC(=O)c1[c]ccc2ccccc12 + [H]	464
carboxy	CC(=O)c1cccc2ccc(C(=O)O)cc12	CC(=O)c1[c]ccc2ccc(C(=O)O)cc12 + [H]	465
amino	CC(=O)c1cccc2ccc(N)cc12	CC(=O)c1[c]ccc2ccc(N)cc12 + [H]	462
tert-butyl	CC(=O)c1cccc2ccc(C(C)(C)C)cc12	CC(=O)c1[c]ccc2ccc(C(C)(C)C)cc12 + [H]	463
mercapto	CC(=O)c1cccc2ccc(S)cc12	CC(=O)c1[c]ccc2ccc(S)cc12 + [H]	463
hydroxymethyl	CC(=O)c1cccc2ccc(CO)cc12	CC(=O)c1[c]ccc2ccc(CO)cc12 + [H]	464
cyano	CC(=O)c1cccc2ccc(C#N)cc12	CC(=O)c1[c]ccc2ccc(C#N)cc12 + [H]	465
cyclopropyl	CC(=O)c1cccc2ccc(C3CC3)cc12	CC(=O)c1[c]ccc2ccc(C3CC3)cc12 + [H]	463
formyl	CC(=O)c1cccc2ccc(C=O)cc12	CC(=O)c1[c]ccc2ccc(C=O)cc12 + [H]	465
dimethylamino	CC(=O)c1cccc2ccc(N(C)C)cc12	CC(=O)c1[c]ccc2ccc(N(C)C)cc12 + [H]	461
acetamido	CC(=O)Nc1ccc2cccc(C(C)=O)c2c1	CC(=O)Nc1ccc2cc[c]c(C(C)=O)c2c1 + [H]	463

substituent	molecule	product	bond dissociation enthalpy (kJ/mol)
methoxy	C=C(C)CC(=O)CC(O)OC	[CH2]C(=C)C + COC(O)C[C]=O	300
4-cyanophenyl	C=C(C)CC(=O)CC(O)c1ccc(C#N)cc1	[CH2]C(=C)C + N#Cc1ccc(C(O)C[C]=O)cc1	304
cyclopropyl	C=C(C)CC(=O)CC(O)C1CC1	[CH2]C(=C)C + O=[C]CC(O)C1CC1	299
H	C=C(C)CC(=O)CCO	[CH2]C(=C)C + O=[C]CCO	300
hydroxymethyl	C=C(C)CC(=O)CC(O)CO	[CH2]C(=C)C + O=[C]CC(O)CO	297
phenyl	C=C(C)CC(=O)CC(O)c1ccccc1	[CH2]C(=C)C + O=[C]CC(O)c1ccccc1	304

Proton affinity

substituent	molecule	product	proton affinity (kJ/mol)
hydroxymethyl	O=C(CO)CCO	OCCC(=[OH+])CO	839
4-pyridyl	O=C(CO)Cc1ccncc1	OCC(=[OH+])Cc1ccncc1	823
fluoromethyl	O=C(CO)CCF	OCC(=[OH+])CCF	822
methoxy	COCC(=O)CO	COCC(=[OH+])CO	832
4-methoxyphenyl	COc1ccc(CC(=O)CO)cc1	COc1ccc(CC(=[OH+])CO)cc1	857
fluoro	O=C(CO)CF	OCC(=[OH+])CF	792
4-methylphenyl	Cc1ccc(CC(=O)CO)cc1	Cc1ccc(CC(=[OH+])CO)cc1	851
phenyl	O=C(CO)Cc1ccccc1	OCC(=[OH+])Cc1ccccc1	846
isopropyl	CC(C)CC(=O)CO	CC(C)CC(=[OH+])CO	842
methyl	CCC(=O)CO	CCC(=[OH+])CO	830
formyl	O=CCC(=O)CO	O=CCC(=[OH+])CO	831
silyl	O=C(CO)C[SiH3]	OCC(=[OH+])C[SiH3]	848